Proton affinities, computed (isolated molecules, 298.15 K, machine-learned potential, ±1.9 kJ/mol):

NN1CCOC(C=O)C1

ion formed: atom | proton affinity (kJ/mol)
- N[NH+]1CCOC(C=O)C1: N | 903
- [NH3+]N1CCOC(C=O)C1: N | 888
- NN1CCOC(C=[OH+])C1: O | 824
- NN1CC[OH+]C(C=O)C1: O | 812

NN1CCOC(Cl)C1

- N[NH+]1CCOC(Cl)C1: N | 913
- [NH3+]N1CCOC(Cl)C1: N | 888

NN1CCOC(F)C1

- N[NH+]1CCOC(F)C1: N | 908
- [NH3+]N1CCOC(F)C1: N | 888
- NN1CC[OH+]C(F)C1: O | 777

NN1CCOC(S)C1

- N[NH+]1CCOC(S)C1: N | 909
- [NH3+]N1CCOC(S)C1: N | 889